**Reaction enthalpies from bond strengths (computed, gas phase, 298.15 K, bond dissociation enthalpies in kJ/mol, ±2 kJ/mol)**

CCC(=C=O)C(N)=O + hydrogen chloride (Cl) → NC(=O)Cl + CCC=C=O
Broken: C-C in CCC(=C=O)C(N)=O 381.3, Cl-H in hydrogen chloride (Cl) 431.1
Formed: C-Cl in NC(=O)Cl 353.2, C-H in CCC=C=O 422.6
ΔH = 812.4 - 775.8 = 36.6 kJ/mol

O=[N+]([O-])C(CO)CO + hydrogen fluoride (F) → OCC(F)CO + O=[NH+][O-]
Broken: C-N in O=[N+]([O-])C(CO)CO 267.4, F-H in hydrogen fluoride (F) 570.3
Formed: C-F in OCC(F)CO 482.7, N-H in O=[NH+][O-] 294.5
ΔH = 837.7 - 777.2 = 60.5 kJ/mol